Relaxed molecules, calculated positions (bohr). Atoms in the order of the SMILES, hydrogens last

CS(=O)(=O)O/C=C\C#N

Bonds of each atom but hydrogen, with their lengths:
C1: S2 3.318, H10 2.054, H11 2.053, H12 2.051
S2: C1 3.318, O3 2.671, O4 2.687, O5 3.057
O3: S2 2.671
O4: S2 2.687
O5: S2 3.057, C6 2.587
C6: O5 2.587, C7 2.520, H13 2.040
C7: C6 2.520, C8 2.694, H14 2.038
C8: C7 2.694, N9 2.188
N9: C8 2.188

Angles: C1–S2–O3 110°, C1–S2–O4 110°, C1–S2–O5 100°, O3–S2–O4 122°, O3–S2–O5 105°, O4–S2–O5 108°, S2–O5–C6 119°, O5–C6–C7 120°, C6–C7–C8 123°, C7–C8–N9 179°

C6=C7 Z: O5 and C8 on the same side

14
CS(=O)(=O)O/C=C\C#N
C 3.178 -0.460 2.267
S 1.657 -2.604 0.243
O 3.424 -3.626 -1.479
O -0.010 -4.157 1.667
O -0.032 -0.676 -1.423
C -2.451 -0.170 -0.659
C -3.590 1.960 -1.378
C -2.354 3.848 -2.849
N -1.376 5.419 -4.017
H 1.757 0.524 3.376
H 4.401 -1.572 3.485
H 4.273 0.843 1.122
H -3.349 -1.609 0.475
H -5.528 2.277 -0.833

O=C(/C=C\c1ccncc1)OCOC(F)(F)F

Bonds of each atom but hydrogen, with their lengths:
O1: C2 2.269
C2: O1 2.269, C3 2.784, O11 2.587
C3: C2 2.784, C4 2.537, H18 2.042
C4: C3 2.537, C5 2.777, H19 2.049
C5: C4 2.777, C6 2.634, C10 2.639
C6: C5 2.634, C7 2.624, H20 2.037
C7: C6 2.624, N8 2.524, H21 2.045
N8: C7 2.524, C9 2.523
C9: N8 2.523, C10 2.622, H22 2.045
C10: C5 2.639, C9 2.622, H23 2.043
O11: C2 2.587, C12 2.655
C12: O11 2.655, O13 2.676, H24 2.046, H25 2.050
O13: C12 2.676, C14 2.544
C14: O13 2.544, F15 2.490, F16 2.528, F17 2.518
F15: C14 2.490
F16: C14 2.528
F17: C14 2.518

Angles: O1–C2–C3 129°, O1–C2–O11 123°, C3–C2–O11 109°, C2–C3–C4 127°, C3–C4–C5 132°, C4–C5–C6 125°, C4–C5–C10 118°, C6–C5–C10 117°, C5–C6–C7 119°, C6–C7–N8 124°, C7–N8–C9 117°, N8–C9–C10 124°, C5–C10–C9 119°, C2–O11–C12 115°, O11–C12–O13 111°, C12–O13–C14 116°, O13–C14–F15 108°, O13–C14–F16 112°, O13–C14–F17 113°, F15–C14–F16 109°, F15–C14–F17 109°, F16–C14–F17 107°

C3=C4 Z: C2 and C5 on the same side

25
O=C(/C=C\c1ccncc1)OCOC(F)(F)F
O -2.300 -0.500 -0.496
C -1.498 -0.109 1.590
C 0.952 -0.865 2.675
C 2.908 -1.941 1.470
C 3.319 -2.549 -1.208
C 2.443 -1.113 -3.235
C 3.068 -1.852 -5.674
N 4.457 -3.884 -6.233
C 5.300 -5.245 -4.283
C 4.819 -4.645 -1.776
O -2.867 1.124 3.406
C -5.227 2.043 2.609
O -4.958 4.339 1.261
C -4.845 6.450 2.677
F -4.554 8.389 1.142
F -6.956 6.802 4.023
F -2.936 6.424 4.318
H 1.107 -0.561 4.688
H 4.472 -2.487 2.676
H 1.303 0.549 -2.940
H 2.415 -0.748 -7.267
H 6.434 -6.882 -4.749
H 5.592 -5.803 -0.281
H -6.104 0.743 1.295
H -6.341 2.316 4.308

C=C(C)C(=C=O)Cc1ccc(C(F)(F)F)cc1

Bonds of each atom but hydrogen, with their lengths:
C1: C2 2.532, H18 2.040, H19 2.040
C2: C1 2.532, C3 2.838, C4 2.770
C3: C2 2.838, H20 2.063, H21 2.063, H22 2.054
C4: C2 2.770, C5 2.501, C7 2.854
C5: C4 2.501, O6 2.197
O6: C5 2.197
C7: C4 2.854, C8 2.859, H23 2.065, H24 2.064
C8: C7 2.859, C9 2.634, C17 2.633
C9: C8 2.634, C10 2.622, H25 2.045
C10: C9 2.622, C11 2.630, H26 2.041
C11: C10 2.630, C12 2.832, C16 2.624
C12: C11 2.832, F13 2.537, F14 2.528, F15 2.525
F13: C12 2.537
F14: C12 2.528
F15: C12 2.525
C16: C11 2.624, C17 2.624, H27 2.041
C17: C8 2.633, C16 2.624, H28 2.046

Angles: C1–C2–C3 122°, C1–C2–C4 121°, C3–C2–C4 117°, C2–C4–C5 119°, C2–C4–C7 123°, C5–C4–C7 118°, C4–C5–O6 179°, C4–C7–C8 115°, C7–C8–C9 121°, C7–C8–C17 120°, C9–C8–C17 119°, C8–C9–C10 121°, C9–C10–C11 120°, C10–C11–C12 119°, C10–C11–C16 120°, C12–C11–C16 120°, C11–C12–F13 112°, C11–C12–F14 112°, C11–C12–F15 112°, F13–C12–F14 107°, F13–C12–F15 107°, F14–C12–F15 107°, C11–C16–C17 120°, C8–C17–C16 121°

28
C=C(C)C(=C=O)Cc1ccc(C(F)(F)F)cc1
C 2.525 -3.034 2.920
C 4.332 -1.845 1.604
C 6.808 -1.118 2.785
C 3.984 -1.199 -1.067
C 5.809 -0.003 -2.290
O 7.394 1.044 -3.394
C 1.625 -1.875 -2.525
C -0.726 -0.479 -1.691
C -0.622 2.024 -0.878
C -2.806 3.295 -0.177
C -5.126 2.061 -0.279
C -7.481 3.471 0.418
F -8.330 4.883 -1.511
F -7.097 5.049 2.355
F -9.363 1.919 1.070
C -5.260 -0.433 -1.085
C -3.063 -1.688 -1.782
H 2.828 -3.504 4.882
H 0.728 -3.538 2.097
H 8.381 -2.058 1.837
H 7.128 0.915 2.643
H 6.844 -1.638 4.772
H 1.299 -3.906 -2.345
H 1.934 -1.513 -4.533
H 1.187 2.970 -0.762
H -2.709 5.229 0.467
H -7.061 -1.392 -1.146
H -3.166 -3.638 -2.392

NC(=O)/C=N/C(=O)CC(F)F

Bonds of each atom but hydrogen, with their lengths:
N1: C2 2.544, H12 1.897, H13 1.895
C2: N1 2.544, O3 2.296, C4 2.841
O3: C2 2.296
C4: C2 2.841, N5 2.400, H14 2.058
N5: C4 2.400, C6 2.679
C6: N5 2.679, O7 2.275, C8 2.848
O7: C6 2.275
C8: C6 2.848, C9 2.844, H15 2.061, H16 2.057
C9: C8 2.844, F10 2.567, F11 2.565, H17 2.054
F10: C9 2.567
F11: C9 2.565

Angles: N1–C2–O3 126°, N1–C2–C4 115°, O3–C2–C4 120°, C2–C4–N5 121°, C4–N5–C6 117°, N5–C6–O7 123°, N5–C6–C8 113°, O7–C6–C8 124°, C6–C8–C9 112°, C8–C9–F10 109°, C8–C9–F11 109°, F10–C9–F11 107°

C4=N5 E: C2 and C6 on opposite sides

17
NC(=O)/C=N/C(=O)CC(F)F
N 1.450 -4.415 4.326
C 2.498 -4.574 2.013
O 3.717 -6.351 1.220
C 2.059 -2.314 0.349
N 0.803 -0.427 1.137
C 0.571 1.663 -0.523
O 2.371 2.710 -1.440
C -2.119 2.540 -0.852
C -2.414 4.162 -3.170
F -4.782 5.153 -3.212
F -2.164 2.706 -5.267
H 0.502 -2.850 4.826
H 1.711 -5.834 5.555
H 2.894 -2.433 -1.528
H -2.637 3.633 0.817
H -3.403 0.937 -0.966
H -1.053 5.695 -3.292

N/C=C(\c1ccccc1)C1CC1

Bonds of each atom but hydrogen, with their lengths:
N1: C2 2.635, H13 1.902, H14 1.907
C2: N1 2.635, C3 2.542, H15 2.043
C3: C2 2.542, C4 2.796, C10 2.815
C4: C3 2.796, C5 2.648, C9 2.648
C5: C4 2.648, C6 2.627, H16 2.044
C6: C5 2.627, C7 2.626, H17 2.044
C7: C6 2.626, C8 2.629, H18 2.043
C8: C7 2.629, C9 2.625, H19 2.043
C9: C4 2.648, C8 2.625, H20 2.041
C10: C3 2.815, C11 2.855, C12 2.835, H21 2.048
C11: C10 2.855, C12 2.839, H22 2.041, H23 2.042
C12: C10 2.835, C11 2.839, H24 2.039, H25 2.040

Angles: N1–C2–C3 127°, C2–C3–C4 123°, C2–C3–C10 121°, C4–C3–C10 117°, C3–C4–C5 121°, C3–C4–C9 121°, C5–C4–C9 118°, C4–C5–C6 121°, C5–C6–C7 120°, C6–C7–C8 119°, C7–C8–C9 120°, C4–C9–C8 121°, C3–C10–C11 121°, C3–C10–C12 123°, C11–C10–C12 60°, C10–C11–C12 60°, C10–C12–C11 60°

C2=C3 Z: N1 and C4 on the same side

25
N/C=C(\c1ccccc1)C1CC1
N -2.690 4.521 -1.054
C -0.971 3.652 0.744
C 0.281 1.440 0.741
C -0.019 -0.462 -1.287
C -0.171 0.249 -3.833
C -0.435 -1.550 -5.729
C -0.546 -4.104 -5.128
C -0.361 -4.844 -2.612
C -0.089 -3.047 -0.718
C 2.053 0.783 2.827
C 1.141 -0.681 5.102
C 1.944 2.029 5.371
H -4.015 5.679 -0.332
H -3.470 3.156 -2.133
H -0.605 4.993 2.241
H -0.019 2.226 -4.329
H -0.532 -0.952 -7.681
H -0.753 -5.505 -6.600
H -0.426 -6.826 -2.122
H 0.066 -3.643 1.228
H 3.933 0.267 2.200
H 2.350 -2.135 5.871
H -0.863 -1.061 5.202
H 0.481 3.403 5.728
H 3.717 2.414 6.303

O=C(CB(O)O)/N=C\[SiH3]

Bonds of each atom but hydrogen, with their lengths:
O1: C2 2.290
C2: O1 2.290, C3 2.809, N7 2.728
C3: C2 2.809, B4 3.011, H10 2.052, H11 2.072
B4: C3 3.011, O5 2.568, O6 2.559
O5: B4 2.568, H12 1.813
O6: B4 2.559, H13 1.833
N7: C2 2.728, C8 2.426
C8: N7 2.426, Si9 3.605, H14 2.059
Si9: C8 3.605, H15 2.776, H16 2.779, H17 2.801

Angles: O1–C2–C3 125°, O1–C2–N7 121°, C3–C2–N7 114°, C2–C3–B4 114°, C3–B4–O5 117°, C3–B4–O6 123°, O5–B4–O6 120°, C2–N7–C8 115°, N7–C8–Si9 128°

N7=C8 Z: C2 and Si9 on the same side

17
O=C(CB(O)O)/N=C\[SiH3]
O 2.448 -0.944 1.614
C 0.448 -0.049 0.950
C -0.895 2.051 2.246
B -1.546 4.384 0.458
O -1.435 6.728 1.501
O -2.265 4.090 -1.980
N -0.827 -0.943 -1.290
C -0.061 -3.095 -2.107
Si 2.523 -5.191 -0.718
H 0.148 2.618 3.920
H -2.736 1.308 2.839
H -1.931 8.005 0.313
H -2.238 2.316 -2.439
H -1.001 -3.735 -3.823
H 5.053 -4.199 -1.283
H 2.109 -5.777 1.967
H 2.207 -7.566 -2.168